Tautomeric equilibria, calculated (gas phase, 298.15 K, machine-learned potential, ±0.7 kcal/mol):

| tautomer A | tautomer B | ΔH (A to B) (kcal/mol) | ΔG (A to B) (kcal/mol) |
| --- | --- | --- | --- |
| C=C(O)NC(C)CCCc1ccccc1 | CC(=O)NC(C)CCCc1ccccc1 | -26.2 | -27.0 |
| CC(O)=NC(C)CCCc1ccccc1 | CC(=O)NC(C)CCCc1ccccc1 | -12.6 | -13.5 |